## Computed conformers (gas phase, atoms numbered as in the SMILES, hydrogens last, machine-learned potential, ±0.1 kcal/mol)

### CO[C@@H](CN)CB(O)O

conformer: shape | ΔE (kcal/mol)
1: C1-O2-C3-C4 160°; O2-C3-C4-N5 71°; C3-C4-N5-H16 168°; O2-C3-C6-B7 -51°; C3-C6-B7-O8 41°; hydrogen bond O8-H···O2 1.96 Å | 0.00
2: C1-O2-C3-C4 83°; O2-C3-C4-N5 180°; C3-C4-N5-H16 -169°; O2-C3-C6-B7 174°; C3-C6-B7-O8 134° | 6.11
3: C1-O2-C3-C4 161°; O2-C3-C4-N5 175°; C3-C4-N5-H16 -90°; O2-C3-C6-B7 169°; C3-C6-B7-O8 125° | 6.19

### CO[C@@H](CN)CC1CC1

1: C1-O2-C3-C4 153°; O2-C3-C4-N5 -63°; C3-C4-N5-H16 62°; O2-C3-C6-C7 172°; C3-C6-C7-C8 92° | 0.00
2: C1-O2-C3-C4 158°; O2-C3-C4-N5 -65°; C3-C4-N5-H16 61°; O2-C3-C6-C7 -61°; C3-C6-C7-C8 -164° | 0.18
3: C1-O2-C3-C4 155°; O2-C3-C4-N5 -59°; C3-C4-N5-H16 51°; O2-C3-C6-C7 172°; C3-C6-C7-C8 -81° | 0.19
4: C1-O2-C3-C4 75°; O2-C3-C4-N5 58°; C3-C4-N5-H16 70°; O2-C3-C6-C7 177°; C3-C6-C7-C8 -79° | 0.58
5: C1-O2-C3-C4 80°; O2-C3-C4-N5 59°; C3-C4-N5-H16 67°; O2-C3-C6-C7 70°; C3-C6-C7-C8 -156° | 1.03

### CO[C@@H](CN)C[C@@H]1CO1

1: C1-O2-C3-C4 71°; O2-C3-C4-N5 61°; C3-C4-N5-H16 73°; O2-C3-C6-C7 -179°; C3-C6-C7-C8 150° | 0.00
2: C1-O2-C3-C4 81°; O2-C3-C4-N5 60°; C3-C4-N5-H16 -58°; O2-C3-C6-C7 65°; C3-C6-C7-C8 141° | 0.04
3: C1-O2-C3-C4 79°; O2-C3-C4-N5 59°; C3-C4-N5-H16 -48°; O2-C3-C6-C7 67°; C3-C6-C7-C8 145° | 0.33
4: C1-O2-C3-C4 130°; O2-C3-C4-N5 -59°; C3-C4-N5-H16 55°; O2-C3-C6-C7 56°; C3-C6-C7-C8 138° | 0.45
5: C1-O2-C3-C4 164°; O2-C3-C4-N5 -61°; C3-C4-N5-H16 54°; O2-C3-C6-C7 -57°; C3-C6-C7-C8 -99° | 1.06

### CO[C@@H](CN)C[C@H]1CO1

1: C1-O2-C3-C4 158°; O2-C3-C4-N5 66°; C3-C4-N5-H16 -62°; O2-C3-C6-C7 -179°; C3-C6-C7-C8 -136° | 0.00
2: C1-O2-C3-C4 68°; O2-C3-C4-N5 48°; C3-C4-N5-H16 -47°; O2-C3-C6-C7 -59°; C3-C6-C7-C8 -156°; hydrogen bond N5-H···O9 2.12 Å | 0.06
3: C1-O2-C3-C4 152°; O2-C3-C4-N5 -63°; C3-C4-N5-H16 62°; O2-C3-C6-C7 167°; C3-C6-C7-C8 -143° | 0.20
4: C1-O2-C3-C4 154°; O2-C3-C4-N5 177°; C3-C4-N5-H16 53°; O2-C3-C6-C7 -66°; C3-C6-C7-C8 -154° | 0.23
5: C1-O2-C3-C4 78°; O2-C3-C4-N5 61°; C3-C4-N5-H16 -175°; O2-C3-C6-C7 79°; C3-C6-C7-C8 -22° | 0.39

### CO[C@@H](CN)CF

1: C1-O2-C3-C4 170°; O2-C3-C4-N5 67°; C3-C4-N5-H14 -63°; O2-C3-C6-F7 80° | 0.00
2: C1-O2-C3-C4 159°; O2-C3-C4-N5 -58°; C3-C4-N5-H14 52°; O2-C3-C6-F7 71° | 0.36
3: C1-O2-C3-C4 154°; O2-C3-C4-N5 58°; C3-C4-N5-H14 -66°; O2-C3-C6-F7 170° | 0.47
4: C1-O2-C3-C4 168°; O2-C3-C4-N5 -169°; C3-C4-N5-H14 -168°; O2-C3-C6-F7 79° | 0.89
5: C1-O2-C3-C4 166°; O2-C3-C4-N5 -59°; C3-C4-N5-H14 55°; O2-C3-C6-F7 -62° | 1.24

### CO[C@@H](CN)COC(F)(F)F

1: C1-O2-C3-C4 154°; O2-C3-C4-N5 60°; C3-C4-N5-H18 -67°; O2-C3-C6-O7 171°; C3-C6-O7-C8 178° | 0.00
2: C1-O2-C3-C4 150°; O2-C3-C4-N5 -64°; C3-C4-N5-H18 -176°; O2-C3-C6-O7 174°; C3-C6-O7-C8 180° | 0.03
3: C1-O2-C3-C4 142°; O2-C3-C4-N5 -61°; C3-C4-N5-H18 179°; O2-C3-C6-O7 69°; C3-C6-O7-C8 -176° | 0.13
4: C1-O2-C3-C4 146°; O2-C3-C4-N5 -59°; C3-C4-N5-H18 52°; O2-C3-C6-O7 70°; C3-C6-O7-C8 -177° | 0.46
5: C1-O2-C3-C4 168°; O2-C3-C4-N5 -60°; C3-C4-N5-H18 56°; O2-C3-C6-O7 -61°; C3-C6-O7-C8 174° | 1.03